Tautomers (calculated, gas phase, 298.15 K, from a machine-learned potential, ±3 kJ/mol)

tautomer A: tautomer B, ΔH (A to B) (kJ/mol), ΔG (A to B) (kJ/mol)
COCCC(O)=Cc1ccc(C)cc1: COCCC(=O)Cc1ccc(C)cc1, -23, -27
COCC=C(O)Cc1ccc(C)cc1: COCCC(=O)Cc1ccc(C)cc1, -33, -36